Calculated electron affinities of radicals (isolated molecules, 298.15 K, ±0.4 kcal/mol)

radical,anion,electron affinity (kcal/mol)
CCC(C)CC[NH],CCC(C)CC[NH-],18.3